**Proton affinities, computed (gas phase, 298.15 K, ±0.02 eV)**

**C#CCNC(C(=O)O)C1CC1**

{"ion_formed": "C#CC[NH2+]C(C(=O)O)C1CC1", "atom": "N", "proton_affinity_ev": 9.667}
{"ion_formed": "C#CCNC(C(O)=[OH+])C1CC1", "atom": "O", "proton_affinity_ev": 8.919}

**C#CNC(COC)C(=O)O**

{"ion_formed": "C#C[NH2+]C(COC)C(=O)O", "atom": "N", "proton_affinity_ev": 9.064}
{"ion_formed": "C#CNC(COC)C(O)=[OH+]", "atom": "O", "proton_affinity_ev": 8.871}
{"ion_formed": "C#CNC(C[OH+]C)C(=O)O", "atom": "O", "proton_affinity_ev": 8.818}

**C=C(C)NC(CC(C)=O)C(=O)O**

{"ion_formed": "C=C(C)[NH2+]C(CC(C)=O)C(=O)O", "atom": "N", "proton_affinity_ev": 9.653}
{"ion_formed": "C=C(C)NC(CC(C)=O)C(O)=[OH+]", "atom": "O", "proton_affinity_ev": 9.035}

**C=C(C)NC(Cl)C(=O)O**

{"ion_formed": "C=C(C)[NH2+]C(Cl)C(=O)O", "atom": "N", "proton_affinity_ev": 8.893}
{"ion_formed": "C=C(C)NC(Cl)C(O)=[OH+]", "atom": "O", "proton_affinity_ev": 8.241}

**C=CC(NC(F)F)C(=O)O**

{"ion_formed": "C=CC([NH2+]C(F)F)C(=O)O", "atom": "N", "proton_affinity_ev": 8.849}
{"ion_formed": "C=CC(NC(F)F)C(O)=[OH+]", "atom": "O", "proton_affinity_ev": 8.518}
{"ion_formed": "C=CC(NC(F)F)C(=O)[OH2+]", "atom": "O", "proton_affinity_ev": 7.664}

**C=CC(NS(C)=O)C(=O)O**

{"ion_formed": "C=CC(NS(C)=[OH+])C(=O)O", "atom": "O", "proton_affinity_ev": 9.454}